Geometry, computed (isolated molecules, Å, at the energy minimum)

**CO[C@@]1(C)[C@@H](C(=O)Nc2nnn[nH]2)C[C@@H](C(=O)O)[C@@H]1P(C)C, C12H20N5O4P**

Rotational constants (GHz): 0.473, 0.149, 0.137

42
C12H20N5O4P
H 2.303 2.232 -1.037
C 1.537 2.079 -0.283
P -0.637 -0.667 2.809
C 1.049 -1.517 0.724
H 0.910 2.968 -0.225
H -3.077 -0.522 -4.164
H 0.911 -1.552 -1.457
C -0.639 0.925 3.730
H -0.777 2.345 1.128
H -0.994 0.725 4.741
N -2.423 0.131 -4.564
C -1.533 -0.501 -1.870
H -1.612 1.997 -0.391
H -1.655 -1.112 0.118
C 0.274 -1.750 -0.598
H 1.283 0.377 1.761
H 0.197 -1.595 4.868
N -0.879 0.340 -2.726
H -2.060 1.133 1.083
C 0.609 -1.520 3.862
H 3.951 -2.311 -0.321
O 0.795 0.944 -0.705
H 0.362 1.356 3.791
H -1.315 1.647 3.279
H 0.803 -2.532 3.513
N -1.520 1.452 -5.938
C -0.868 -0.729 -0.533
C 2.540 -1.412 0.509
H -0.097 -2.768 -0.683
H 0.916 -2.387 1.368
O -2.570 -1.066 -2.180
O 2.996 -2.433 -0.243
O 3.267 -0.564 0.957
N -2.526 0.663 -5.801
C -0.226 0.464 0.191
H 1.549 -0.967 3.906
H 2.025 1.904 0.675
C -1.223 1.555 0.527
H -0.046 0.806 -2.386
C -1.328 0.636 -3.989
C 0.472 -0.239 1.372
N -0.740 1.466 -4.820

**CO[C@@]1(C)[C@@H](C(=O)Nc2nnn[nH]2)C[C@H](C(=O)O)[C@@H]1P(C)C, C12H20N5O4P**

Rotational constants (GHz): 0.573, 0.140, 0.126

42
C12H20N5O4P
C -4.342 0.052 -0.187
H -2.917 -3.491 -1.790
N 6.320 0.513 1.359
P -2.868 0.364 -1.238
N 3.131 -0.509 0.488
H -4.516 -1.018 -0.099
O -0.745 -2.932 -1.443
C 1.905 -0.437 1.111
C -0.100 0.220 -0.385
H -0.116 -0.708 -2.324
O -2.936 -2.944 -0.994
C -1.565 -0.131 -0.010
N 4.411 0.510 2.259
O 1.798 0.003 2.240
H -1.885 2.586 -1.516
C 0.179 0.241 -1.882
C -1.668 -2.555 -0.764
C -2.777 2.189 -1.037
H -2.416 -1.816 1.068
H -2.765 2.479 0.014
H 1.243 0.388 -2.074
H -3.649 2.629 -1.522
H 2.131 1.760 -0.228
C -1.571 -1.615 0.412
C 0.749 -0.936 0.285
H -4.232 0.489 0.807
O 0.101 1.490 0.222
H 0.996 2.652 -1.258
H 3.214 -0.906 -0.432
H -0.315 -1.279 2.116
H 1.232 3.132 0.432
C 1.174 2.285 -0.245
H 0.089 -2.776 1.260
C -0.232 -1.744 1.134
H -0.372 1.038 -2.379
H -5.212 0.496 -0.670
N 5.468 -0.051 0.456
C 4.297 -0.038 1.046
H 1.123 -1.570 -0.518
N 5.706 0.852 2.437
H -1.753 0.434 0.908
H 3.683 0.652 2.940

**CS[C@@H]1CCC(=O)[C@@H](C(N)=O)C1, C8H13NO2S**

Rotational constants (GHz): 1.155, 0.664, 0.468

25
C8H13NO2S
H -1.403 1.033 0.613
H -1.414 -2.350 3.305
H -0.325 -1.282 -3.872
H 1.658 2.457 -1.002
H 0.493 -1.256 0.003
C -0.045 -0.646 0.737
O 1.164 0.140 2.689
H -0.124 -1.150 3.286
C 1.009 0.148 1.483
H -0.724 1.867 -1.565
C -0.906 0.340 -0.073
S 0.734 0.148 -2.335
H -1.056 -1.486 -2.272
C 1.866 1.005 0.583
C -0.072 1.156 -1.053
H 2.449 0.333 -0.051
H 0.527 2.673 0.324
C -0.679 -0.759 -2.987
C -0.961 -1.612 1.481
H -1.686 -0.226 -0.575
O -1.781 -2.253 0.843
C 1.015 1.923 -0.303
H 2.550 1.578 1.205
N -0.817 -1.710 2.815
H -1.473 -0.073 -3.278

**CS[C@@H]1CCC(=O)[C@H](C(N)=O)C1, C8H13NO2S**

Rotational constants (GHz): 1.230, 0.538, 0.399

25
C8H13NO2S
H 0.567 -1.204 3.007
H -1.158 -0.641 -3.203
O 0.251 1.251 2.746
C -0.914 -1.685 -3.024
C 0.702 -0.951 1.958
H -1.374 0.496 -0.186
H -1.494 -2.303 -3.706
H 1.724 -1.206 1.666
C 0.662 1.014 0.365
C 0.523 0.539 1.799
H 0.036 2.985 1.946
C -0.358 0.244 -0.503
H -0.234 0.588 -1.528
H 0.145 -1.858 -3.206
H 1.658 0.711 0.028
C -0.284 -1.709 1.063
H -0.109 -2.781 1.145
H -1.304 -1.519 1.405
H 0.839 -1.521 -0.759
N 0.149 3.333 1.008
O 0.822 2.866 -1.101
H 0.110 4.313 0.794
C 0.561 2.501 0.033
S -1.363 -2.200 -1.358
C -0.158 -1.261 -0.389

**CO[C@@]12CCC[C@@H]1CC[C@H]2NO, C9H17NO2**

Rotational constants (GHz): 1.258, 0.797, 0.689

29
C9H17NO2
H -2.174 -1.382 1.563
C 0.458 1.472 -0.730
C 0.055 -0.730 -2.670
H -2.279 1.492 -1.075
H -1.793 -0.785 -0.693
C -1.293 -0.111 0.002
H 0.023 -2.377 0.931
H -0.321 2.253 1.132
H 0.570 0.070 -3.205
C 0.216 0.000 -0.385
C -1.845 1.316 -0.088
C 0.962 -0.440 0.885
H 0.278 1.647 -1.792
N 2.323 -0.829 0.573
O 0.601 -0.938 -1.387
O 2.903 -1.351 1.787
C -0.610 2.208 0.080
H -2.621 1.512 0.653
H 0.309 -1.711 2.546
H 0.187 -1.659 -3.219
H 2.281 -1.631 -0.046
H 3.693 -0.815 1.879
C 0.027 -1.461 1.526
H 1.481 1.772 -0.506
H 1.024 0.424 1.553
H -0.771 3.230 -0.257
H -1.011 -0.496 -2.629
C -1.311 -0.736 1.410
H -1.360 0.056 2.163

**CO[C@@]12CCC[C@H]1CC[C@H]2NO, C9H17NO2**

Rotational constants (GHz): 1.301, 0.917, 0.712

29
C9H17NO2
O -1.157 1.065 -2.584
H 1.761 -1.105 1.736
H 2.310 -0.403 -1.576
O 1.119 0.591 -0.189
C 1.805 0.554 -1.428
H 0.467 -3.336 0.236
H 0.605 1.218 2.229
C 0.835 -2.314 0.160
H -1.065 -1.884 -0.846
H 0.322 -1.448 -1.820
H 0.595 -2.270 2.359
H 2.559 1.337 -1.379
C -0.385 0.793 2.077
H -0.715 2.624 0.917
H -2.207 1.874 1.444
H 1.144 0.738 -2.275
C 0.805 -1.587 1.538
C -0.120 -0.128 -0.113
H -1.254 -1.035 1.407
H -0.296 2.268 -1.313
C -1.266 0.880 -0.258
H -1.895 1.426 -3.080
H -2.207 0.334 -0.344
C -0.054 -1.478 -0.801
H 1.856 -2.372 -0.215
C -1.203 1.662 1.082
N -1.210 1.824 -1.357
C -0.278 -0.537 1.347
H -0.873 0.709 3.047